**Computed acidities (gas phase, 298.15 K, from a machine-learned potential, ±0.02 eV)**

Nc1ccc(C2C=CCC=C2)cc1:

| ion formed | atom | deprotonation enthalpy (eV) |
| --- | --- | --- |
| [NH-]c1ccc(C2C=CCC=C2)cc1 | N | 15.855 |

CC#CCOC(=O)OCC#N:

| ion formed | atom | deprotonation enthalpy (eV) |
| --- | --- | --- |
| CC#CCOC(=O)O[CH-]C#N | C | 15.771 |

CC(C)CC(N)(O)C(=O)O:

| ion formed | atom | deprotonation enthalpy (eV) |
| --- | --- | --- |
| CC(C)CC(N)(O)C(=O)[O-] | O | 14.425 |